Vibrations, calculated (isolated molecules, harmonic)

FC(F)(F)OCC[C@@H](S)Cl, C4H6ClF3OS

Frequencies (harmonic, cm-1): 19, 36, 68, 119, 185, 215, 231, 275, 301, 386, 440, 444, 476, 604, 618, 629, 694, 781, 834, 904, 945, 985, 1080, 1105, 1126, 1197, 1218, 1264, 1277, 1283, 1313, 1330, 1395, 1442, 1469, 1526, 2698, 3059, 3075, 3109, 3128, 3137
Zero-point energy: 278 kJ/mol
Entropy at 298.15 K (vibrations below 60 cm^-1 counted as 60): 437.5 J/(mol K)
Rotational constants (GHz): 1.878, 0.423, 0.395

FC(F)(F)c1ccc([C@@H](Cl)CCCCl)cc1, C11H11Cl2F3

Frequencies (harmonic, cm-1): 7, 26, 34, 50, 59, 116, 136, 170, 194, 199, 266, 278, 306, 377, 396, 409, 421, 448, 508, 527, 584, 610, 633, 653, 677, 699, 755, 776, 802, 853, 855, 861, 904, 956, 978, 993, 1017, 1037, 1075, 1091, 1125, 1132, 1179, 1180, 1188, 1206, 1207, 1236, 1279, 1286, 1320, 1340, 1340, 1359, 1362, 1396, 1404, 1452, 1475, 1484, 1505, 1559, 1632, 1669, 3047, 3050, 3090, 3093, 3104, 3109, 3157, 3182, 3192, 3210, 3216
Zero-point energy: 529 kJ/mol
Entropy at 298.15 K (vibrations below 60 cm^-1 counted as 60): 531.7 J/(mol K)
Rotational constants (GHz): 0.872, 0.164, 0.149

FC(F)[C@@H](Cl)CCCc1ccccc1, C11H13ClF2

Frequencies (harmonic, cm-1): 19, 30, 39, 82, 95, 123, 171, 186, 238, 274, 328, 357, 382, 411, 459, 504, 546, 577, 629, 693, 711, 726, 763, 772, 838, 860, 882, 928, 948, 987, 1005, 1008, 1020, 1037, 1051, 1079, 1097, 1105, 1126, 1170, 1175, 1193, 1199, 1227, 1236, 1276, 1296, 1333, 1336, 1358, 1372, 1377, 1395, 1417, 1426, 1485, 1488, 1495, 1503, 1534, 1632, 1654, 3027, 3038, 3046, 3082, 3085, 3094, 3107, 3117, 3165, 3170, 3186, 3195, 3208
Zero-point energy: 575 kJ/mol
Entropy at 298.15 K (vibrations below 60 cm^-1 counted as 60): 490.9 J/(mol K)
Rotational constants (GHz): 1.012, 0.292, 0.255

FC(F)[C@@H](Cl)CC[SiH3], C4H9ClF2Si

Frequencies (harmonic, cm-1): 55, 83, 86, 107, 152, 186, 244, 262, 346, 427, 521, 542, 607, 692, 734, 774, 792, 941, 948, 963, 966, 970, 1061, 1081, 1106, 1161, 1196, 1213, 1271, 1322, 1343, 1387, 1405, 1424, 1463, 1491, 2246, 2250, 2257, 3029, 3044, 3080, 3094, 3107, 3118
Zero-point energy: 326 kJ/mol
Entropy at 298.15 K (vibrations below 60 cm^-1 counted as 60): 422.4 J/(mol K)
Rotational constants (GHz): 1.846, 0.714, 0.578

FC(F)[C@@H](Cl)CCc1ccc(C(F)(F)F)cc1, C11H10ClF5

Frequencies (harmonic, cm-1): 8, 26, 29, 36, 84, 89, 123, 177, 193, 204, 233, 302, 325, 353, 355, 409, 413, 420, 463, 525, 551, 584, 599, 622, 646, 691, 729, 750, 766, 816, 844, 858, 877, 949, 978, 993, 1004, 1036, 1040, 1091, 1101, 1122, 1128, 1171, 1177, 1200, 1206, 1208, 1231, 1240, 1291, 1332, 1338, 1348, 1359, 1376, 1390, 1408, 1428, 1450, 1484, 1499, 1560, 1629, 1669, 3050, 3056, 3098, 3105, 3116, 3120, 3175, 3183, 3210, 3211
Zero-point energy: 514 kJ/mol
Entropy at 298.15 K (vibrations below 60 cm^-1 counted as 60): 535.2 J/(mol K)
Rotational constants (GHz): 0.820, 0.172, 0.167

FC(F)CCC(Cl)Cl, C4H6Cl2F2

Frequencies (harmonic, cm-1): 30, 75, 137, 162, 173, 289, 313, 387, 490, 555, 696, 712, 734, 803, 907, 997, 1027, 1110, 1117, 1173, 1221, 1264, 1274, 1338, 1343, 1406, 1422, 1433, 1481, 1493, 3061, 3072, 3108, 3110, 3128, 3150
Zero-point energy: 264 kJ/mol
Entropy at 298.15 K (vibrations below 60 cm^-1 counted as 60): 395.3 J/(mol K)
Rotational constants (GHz): 2.193, 0.719, 0.584